Calculated bonds broken and formed (gas phase, 298.15 K, bond dissociation enthalpies in kcal/mol, ±0.6 kcal/mol)

NC1CCCCCO1 + hydrogen sulfide, S -> NS + C1CCCOCC1
Broken: N-C in NC1CCCCCO1 87.5, S-H in hydrogen sulfide, S 90.9
Formed: N-S in NS 66.6, C-H in C1CCCOCC1 93.4
ΔH = 178.4 - 160.0 = 18.4 kcal/mol

CS(=O)(=O)CC(=O)Nc1cccc(Br)c1 + methane, C -> Cc1cccc(NC(=O)CS(C)(=O)=O)c1 + hydrogen bromide, Br
Broken: C-Br in CS(=O)(=O)CC(=O)Nc1cccc(Br)c1 81.8, C-H in methane, C 104.7
Formed: C-C in Cc1cccc(NC(=O)CS(C)(=O)=O)c1 103.4, Br-H in hydrogen bromide, Br 87.2
ΔH = 186.5 - 190.6 = -4.1 kcal/mol

c1ccc(CC2CCC(C3CC3)C2)cc1 + hydrogen chloride, Cl -> Clc1ccccc1CC1CCC(C2CC2)C1 + hydrogen, [H][H]
Broken: C-H in c1ccc(CC2CCC(C3CC3)C2)cc1 112.5, Cl-H in hydrogen chloride, Cl 103.0
Formed: C-Cl in Clc1ccccc1CC1CCC(C2CC2)C1 96.8, H-H in hydrogen, [H][H] 104.1
ΔH = 215.5 - 200.9 = 14.6 kcal/mol